## Tautomeric equilibria, computed (isolated molecules, 298.15 K, from a machine-learned potential, ±2 kJ/mol)

tautomer A: tautomer B; ΔH (A to B) (kJ/mol); ΔG (A to B) (kJ/mol); B at equilibrium (%)
C=C(O)OCC(C)=CO: CC(=O)OCC(C)C=O; -136.5; -135.0; >99
C=C(O)OCC(C)C=O: CC(=O)OCC(C)C=O; -109.3; -109.0; >99
CC(=O)OCC(C)=CO: CC(=O)OCC(C)C=O; -28.6; -25.9; >99
O=C1OC(=C(O)O)CC1=C(O)O: O=C(O)C1CC(C(=O)O)C(=O)O1; -136.7; -132.6; >99
O=C(O)C1=C(O)OC(C(=O)O)C1: O=C(O)C1CC(C(=O)O)C(=O)O1; -42.1; -42.8; >99
O=C1OC(C(=O)O)CC1=C(O)O: O=C(O)C1CC(C(=O)O)C(=O)O1; -40.9; -42.5; >99
O=C(O)C1CC(=C(O)O)OC1=O: O=C(O)C1CC(C(=O)O)C(=O)O1; -102.3; -98.0; >99
CC(O)=Nc1ccc2ccc(C(C)C)cc2n1: CC(=O)Nc1ccc2ccc(C(C)C)cc2n1; -21.3; -24.9; >99
C=C(O)Nc1ccc2ccc(C(C)C)cc2n1: CC(=O)Nc1ccc2ccc(C(C)C)cc2n1; -82.8; -86.6; >99
CC(=O)N=c1ccc2ccc(C(C)C)cc2[nH]1: CC(=O)Nc1ccc2ccc(C(C)C)cc2n1; -18.9; -20.6; >99
C=C(O)N=c1ccc2ccc(C(C)C)cc2[nH]1: CC(=O)Nc1ccc2ccc(C(C)C)cc2n1; -124.4; -127.4; >99
CSC=C(O)SCC1CC1: CSCC(=O)SCC1CC1; -60.9; -62.2; >99
CC(=O)N=c1ccc(C)c[nH]1: CC(=O)Nc1ccc(C)cn1; -33.4; -37.6; >99
CC(O)=Nc1ccc(C)cn1: CC(=O)Nc1ccc(C)cn1; -23.9; -28.6; >99
C=C(O)Nc1ccc(C)cn1: CC(=O)Nc1ccc(C)cn1; -89.9; -94.3; >99
C=C(O)N=c1ccc(C)c[nH]1: CC(=O)Nc1ccc(C)cn1; -145.2; -150.9; >99
CN(C)C1CCC(=CO)CC1: CN(C)C1CCC(C=O)CC1; -32.7; -33.1; >99